Conformers, calculated (gas phase, atoms numbered as in the SMILES, hydrogens last, ±0.4 kJ/mol)

O=C(Nc1cncnc1)[C@@H](O)OCCN[C@@H]1CSCC[C@H]1Cl

conformer: shape, relative energy (kJ/mol)
- 1: O1-C2-N3-C4 1°; C2-N3-C4-C5 8°; O1-C2-C10-O11 4°; C2-C10-O11-H28 7°; C2-C10-O12-C13 140°; N15 on C16 axial; Cl22 on C21 axial; hydrogen bond N3-H···N15 2.02 Å; hydrogen bond O11-H···O1 2.01 Å, 0.0
- 2: O1-C2-N3-C4 -3°; C2-N3-C4-C5 13°; O1-C2-C10-O11 18°; C2-C10-O11-H28 -4°; C2-C10-O12-C13 177°; N15 on C16 axial; Cl22 on C21 axial; hydrogen bond O11-H···O1 2.03 Å, 19.1
- 3: O1-C2-N3-C4 -1°; C2-N3-C4-C5 7°; O1-C2-C10-O11 8°; C2-C10-O11-H28 -2°; C2-C10-O12-C13 -66°; N15 on C16 axial; Cl22 on C21 axial; hydrogen bond O11-H···O1 2.00 Å, 31.6
- 4: O1-C2-N3-C4 -3°; C2-N3-C4-C5 -165°; O1-C2-C10-O11 19°; C2-C10-O11-H28 -4°; C2-C10-O12-C13 174°; hydrogen bond O11-H···O1 2.04 Å, 40.8

O=C(Nc1cncnc1)Nc1ncon1

- 1: O1-C2-N3-C4 0°; C2-N3-C4-C5 1°; O1-C2-N10-C11 180°; C2-N10-C11-N12 180°; hydrogen bond N3-H···N15 1.92 Å, 0.0
- 2: O1-C2-N3-C4 0°; C2-N3-C4-C5 0°; O1-C2-N10-C11 179°; C2-N10-C11-N12 0°; hydrogen bond N3-H···N12 1.94 Å, 4.3

O=C(Nc1cncnc1)c1ccc2c(c1)CCC2

- 1: O1-C2-N3-C4 0°; C2-N3-C4-C5 15°; O1-C2-C10-C11 -154°, 0.0
- 2: O1-C2-N3-C4 0°; C2-N3-C4-C5 14°; O1-C2-C10-C11 25°, 0.5
- 3: O1-C2-N3-C4 -158°; C2-N3-C4-C5 32°; O1-C2-C10-C11 38°, 14.2
- 4: O1-C2-N3-C4 158°; C2-N3-C4-C5 151°; O1-C2-C10-C11 -37°, 14.4
- 5: O1-C2-N3-C4 157°; C2-N3-C4-C5 150°; O1-C2-C10-C11 140°, 14.7